Enthalpies of homolysis (computed, gas phase, 298.15 K, machine-learned potential, ±0.6 kcal/mol)

**O=P(O)(O)OCC(O)c1ccc(F)cc1**

bond: radicals formed; enthalpy of homolysis (kcal/mol)
C-C: [CH2]OP(=O)(O)O + O[CH]c1ccc(F)cc1; 79.7
C-H: O=P(O)(O)OC[C](O)c1ccc(F)cc1 + [H]; 82.7
C-O: O=P(O)(O)OC[CH]c1ccc(F)cc1 + [OH]; 88.1
C-C: O=P(O)(O)OC[CH]O + Fc1cc[c]cc1; 97.3
C-O: [O]P(=O)(O)O + [CH2]C(O)c1ccc(F)cc1; 97.9
C-H: O=P(O)(O)O[CH]C(O)c1ccc(F)cc1 + [H]; 99.6
O-H: [O]C(COP(=O)(O)O)c1ccc(F)cc1 + [H]; 108.0
C-H: O=P(O)(O)OCC(O)c1[c]cc(F)cc1 + [H]; 112.5
C-H: O=P(O)(O)OCC(O)c1c[c]c(F)cc1 + [H]; 115.1
O-P: O=[P](O)O + [O]CC(O)c1ccc(F)cc1; 115.1
O-H: [O]P(=O)(O)OCC(O)c1ccc(F)cc1 + [H]; 116.5
O-P: O=[P](O)OCC(O)c1ccc(F)cc1 + [OH]; 124.5
C-F: O=P(O)(O)OCC(O)c1cc[c]cc1 + [F]; 126.9

**CC(=O)NCOC(=O)c1cccc(O)c1**

C-O: [CH2]NC(C)=O + [O]C(=O)c1cccc(O)c1; 87.0
C-C: [CH3] + O=[C]NCOC(=O)c1cccc(O)c1; 89.3
O-H: CC(=O)NCOC(=O)c1cccc([O])c1 + [H]; 89.3
C-H: CC(=O)N[CH]OC(=O)c1cccc(O)c1 + [H]; 98.3
C-H: [CH2]C(=O)NCOC(=O)c1cccc(O)c1 + [H]; 98.4
C-N: C[C]=O + [NH]COC(=O)c1cccc(O)c1; 98.8
C-N: CC([NH])=O + [CH2]OC(=O)c1cccc(O)c1; 99.0
C-O: CC(=O)NC[O] + O=[C]c1cccc(O)c1; 101.6
C-C: CC(=O)NCO[C]=O + Oc1c[c]ccc1; 108.6
N-H: CC(=O)[N]COC(=O)c1cccc(O)c1 + [H]; 110.7
C-O: CC(=O)NCOC(=O)c1c[c]ccc1 + [OH]; 111.9
C-H: CC(=O)NCOC(=O)c1c[c]cc(O)c1 + [H]; 113.1
C-H: CC(=O)NCOC(=O)c1cc[c]c(O)c1 + [H]; 113.8
C-H: CC(=O)NCOC(=O)c1[c]ccc(O)c1 + [H]; 115.0
C-H: CC(=O)NCOC(=O)c1[c]c(O)ccc1 + [H]; 115.4

**CC(=O)NN1CCC(O)C1**

N-N: CC([NH])=O + OC1CC[N]C1; 72.6
C-N: C[C]=O + [NH]N1CCC(O)C1; 79.2
N-H: CC(=O)[N]N1CCC(O)C1 + [H]; 83.8
C-C: [CH3] + O=[C]NN1CCC(O)C1; 90.6
C-H: CC(=O)NN1[CH]C(O)CC1 + [H]; 92.4
C-H: CC(=O)NN1[CH]CC(O)C1 + [H]; 93.6
C-O: CC(=O)NN1C[CH]CC1 + [OH]; 97.4
C-H: CC(=O)NN1CC[C](O)C1 + [H]; 99.1
C-H: CC(=O)NN1C[CH]C(O)C1 + [H]; 101.7
C-H: [CH2]C(=O)NN1CCC(O)C1 + [H]; 102.9
O-H: CC(=O)NN1CCC([O])C1 + [H]; 108.5